Enthalpies of homolysis, computed (isolated molecules, 298.15 K, ±0.5 kcal/mol)

**C=CCN(C)C(=O)CC(C)C**

{"bond": "C-C", "radicals_formed": "[CH]=C (vinyl radical) + [CH2]N(C)C(=O)CC(C)C", "enthalpy_of_homolysis_kcal_per_mol": 92.8}
{"bond": "C-N", "radicals_formed": "[CH2]C=C (allyl radical) + C[N]C(=O)CC(C)C", "enthalpy_of_homolysis_kcal_per_mol": 75.7}
{"bond": "C-N", "radicals_formed": "C=CC[N]C(=O)CC(C)C + [CH3] (methyl radical)", "enthalpy_of_homolysis_kcal_per_mol": 90.6}
{"bond": "C-N", "radicals_formed": "C=CC[N]C + CC(C)C[C]=O", "enthalpy_of_homolysis_kcal_per_mol": 91.5}
{"bond": "C-C", "radicals_formed": "C=CCN(C)[C]=O + [CH2]C(C)C", "enthalpy_of_homolysis_kcal_per_mol": 86.3}
{"bond": "C-C", "radicals_formed": "[CH2]C(=O)N(C)CC=C + C[CH]C (isopropyl radical)", "enthalpy_of_homolysis_kcal_per_mol": 85.2}
{"bond": "C-C", "radicals_formed": "C=CCN(C)C(=O)C[CH]C + [CH3] (methyl radical)", "enthalpy_of_homolysis_kcal_per_mol": 89.0}
{"bond": "C-H", "radicals_formed": "[CH]=CCN(C)C(=O)CC(C)C + [H] (hydrogen atom)", "enthalpy_of_homolysis_kcal_per_mol": 111.7}
{"bond": "C-H", "radicals_formed": "C=[C]CN(C)C(=O)CC(C)C + [H] (hydrogen atom)", "enthalpy_of_homolysis_kcal_per_mol": 108.8}
{"bond": "C-H", "radicals_formed": "C=C[CH]N(C)C(=O)CC(C)C + [H] (hydrogen atom)", "enthalpy_of_homolysis_kcal_per_mol": 83.7}
{"bond": "C-H", "radicals_formed": "[CH2]N(CC=C)C(=O)CC(C)C + [H] (hydrogen atom)", "enthalpy_of_homolysis_kcal_per_mol": 94.5}
{"bond": "C-H", "radicals_formed": "C=CCN(C)C(=O)[CH]C(C)C + [H] (hydrogen atom)", "enthalpy_of_homolysis_kcal_per_mol": 95.5}
{"bond": "C-H", "radicals_formed": "C=CCN(C)C(=O)C[C](C)C + [H] (hydrogen atom)", "enthalpy_of_homolysis_kcal_per_mol": 97.6}
{"bond": "C-H", "radicals_formed": "[CH2]C(C)CC(=O)N(C)CC=C + [H] (hydrogen atom)", "enthalpy_of_homolysis_kcal_per_mol": 101.9}

**C=CCN(C)C(=O)CC(F)(F)F**

{"bond": "C-C", "radicals_formed": "[CH]=C (vinyl radical) + [CH2]N(C)C(=O)CC(F)(F)F", "enthalpy_of_homolysis_kcal_per_mol": 93.9}
{"bond": "C-N", "radicals_formed": "[CH2]C=C (allyl radical) + C[N]C(=O)CC(F)(F)F", "enthalpy_of_homolysis_kcal_per_mol": 75.7}
{"bond": "C-N", "radicals_formed": "C=CC[N]C(=O)CC(F)(F)F + [CH3] (methyl radical)", "enthalpy_of_homolysis_kcal_per_mol": 91.2}
{"bond": "C-N", "radicals_formed": "C=CC[N]C + O=[C]CC(F)(F)F", "enthalpy_of_homolysis_kcal_per_mol": 92.5}
{"bond": "C-C", "radicals_formed": "C=CCN(C)[C]=O + [CH2]C(F)(F)F", "enthalpy_of_homolysis_kcal_per_mol": 85.6}
{"bond": "C-C", "radicals_formed": "[CH2]C(=O)N(C)CC=C + F[C](F)F", "enthalpy_of_homolysis_kcal_per_mol": 94.7}
{"bond": "C-F", "radicals_formed": "C=CCN(C)C(=O)C[C](F)F + [F] (fluorine atom)", "enthalpy_of_homolysis_kcal_per_mol": 126.5}
{"bond": "C-H", "radicals_formed": "[CH]=CCN(C)C(=O)CC(F)(F)F + [H] (hydrogen atom)", "enthalpy_of_homolysis_kcal_per_mol": 112.0}
{"bond": "C-H", "radicals_formed": "C=[C]CN(C)C(=O)CC(F)(F)F + [H] (hydrogen atom)", "enthalpy_of_homolysis_kcal_per_mol": 109.1}
{"bond": "C-H", "radicals_formed": "C=C[CH]N(C)C(=O)CC(F)(F)F + [H] (hydrogen atom)", "enthalpy_of_homolysis_kcal_per_mol": 84.0}
{"bond": "C-H", "radicals_formed": "[CH2]N(CC=C)C(=O)CC(F)(F)F + [H] (hydrogen atom)", "enthalpy_of_homolysis_kcal_per_mol": 94.2}
{"bond": "C-H", "radicals_formed": "C=CCN(C)C(=O)[CH]C(F)(F)F + [H] (hydrogen atom)", "enthalpy_of_homolysis_kcal_per_mol": 101.1}

**C=CCN(C)C(=O)CC1CC1**

{"bond": "C-C", "radicals_formed": "[CH]=C (vinyl radical) + [CH2]N(C)C(=O)CC1CC1", "enthalpy_of_homolysis_kcal_per_mol": 94.4}
{"bond": "C-N", "radicals_formed": "[CH2]C=C (allyl radical) + C[N]C(=O)CC1CC1", "enthalpy_of_homolysis_kcal_per_mol": 75.3}
{"bond": "C-N", "radicals_formed": "C=CC[N]C(=O)CC1CC1 + [CH3] (methyl radical)", "enthalpy_of_homolysis_kcal_per_mol": 89.4}
{"bond": "C-N", "radicals_formed": "C=CC[N]C + O=[C]CC1CC1", "enthalpy_of_homolysis_kcal_per_mol": 91.2}
{"bond": "C-C", "radicals_formed": "C=CCN(C)[C]=O + [CH2]C1CC1", "enthalpy_of_homolysis_kcal_per_mol": 82.6}
{"bond": "C-C", "radicals_formed": "[CH2]C(=O)N(C)CC=C + [CH]1CC1", "enthalpy_of_homolysis_kcal_per_mol": 95.0}
{"bond": "C-H", "radicals_formed": "[CH]=CCN(C)C(=O)CC1CC1 + [H] (hydrogen atom)", "enthalpy_of_homolysis_kcal_per_mol": 111.8}
{"bond": "C-H", "radicals_formed": "C=[C]CN(C)C(=O)CC1CC1 + [H] (hydrogen atom)", "enthalpy_of_homolysis_kcal_per_mol": 108.8}
{"bond": "C-H", "radicals_formed": "C=C[CH]N(C)C(=O)CC1CC1 + [H] (hydrogen atom)", "enthalpy_of_homolysis_kcal_per_mol": 83.8}
{"bond": "C-H", "radicals_formed": "[CH2]N(CC=C)C(=O)CC1CC1 + [H] (hydrogen atom)", "enthalpy_of_homolysis_kcal_per_mol": 92.9}
{"bond": "C-H", "radicals_formed": "C=CCN(C)C(=O)[CH]C1CC1 + [H] (hydrogen atom)", "enthalpy_of_homolysis_kcal_per_mol": 91.0}
{"bond": "C-H", "radicals_formed": "C=CCN(C)C(=O)C[C]1CC1 + [H] (hydrogen atom)", "enthalpy_of_homolysis_kcal_per_mol": 106.7}
{"bond": "C-H", "radicals_formed": "C=CCN(C)C(=O)CC1[CH]C1 + [H] (hydrogen atom)", "enthalpy_of_homolysis_kcal_per_mol": 108.7}

**C=CCN(C)C(=O)CC=O**

{"bond": "C-C", "radicals_formed": "[CH]=C (vinyl radical) + [CH2]N(C)C(=O)CC=O", "enthalpy_of_homolysis_kcal_per_mol": 93.8}
{"bond": "C-N", "radicals_formed": "[CH2]C=C (allyl radical) + C[N]C(=O)CC=O", "enthalpy_of_homolysis_kcal_per_mol": 77.0}
{"bond": "C-N", "radicals_formed": "C=CC[N]C(=O)CC=O + [CH3] (methyl radical)", "enthalpy_of_homolysis_kcal_per_mol": 91.8}
{"bond": "C-N", "radicals_formed": "C=CC[N]C + O=[C]CC=O", "enthalpy_of_homolysis_kcal_per_mol": 93.4}
{"bond": "C-C", "radicals_formed": "C=CCN(C)[C]=O + [CH2]C=O", "enthalpy_of_homolysis_kcal_per_mol": 78.3}
{"bond": "C-C", "radicals_formed": "[CH2]C(=O)N(C)CC=C + [CH]=O (formyl radical)", "enthalpy_of_homolysis_kcal_per_mol": 79.8}
{"bond": "C-H", "radicals_formed": "[CH]=CCN(C)C(=O)CC=O + [H] (hydrogen atom)", "enthalpy_of_homolysis_kcal_per_mol": 111.9}
{"bond": "C-H", "radicals_formed": "C=[C]CN(C)C(=O)CC=O + [H] (hydrogen atom)", "enthalpy_of_homolysis_kcal_per_mol": 109.1}
{"bond": "C-H", "radicals_formed": "C=C[CH]N(C)C(=O)CC=O + [H] (hydrogen atom)", "enthalpy_of_homolysis_kcal_per_mol": 83.5}
{"bond": "C-H", "radicals_formed": "[CH2]N(CC=C)C(=O)CC=O + [H] (hydrogen atom)", "enthalpy_of_homolysis_kcal_per_mol": 94.0}
{"bond": "C-H", "radicals_formed": "C=CCN(C)C(=O)[CH]C=O + [H] (hydrogen atom)", "enthalpy_of_homolysis_kcal_per_mol": 92.2}
{"bond": "C-H", "radicals_formed": "C=CCN(C)C(=O)C[C]=O + [H] (hydrogen atom)", "enthalpy_of_homolysis_kcal_per_mol": 90.0}

**C=CCN(C)C(=O)CCC**

{"bond": "C-C", "radicals_formed": "[CH]=C (vinyl radical) + [CH2]N(C)C(=O)CCC", "enthalpy_of_homolysis_kcal_per_mol": 94.2}
{"bond": "C-N", "radicals_formed": "[CH2]C=C (allyl radical) + CCCC(=O)[N]C", "enthalpy_of_homolysis_kcal_per_mol": 75.5}
{"bond": "C-N", "radicals_formed": "C=CC[N]C(=O)CCC + [CH3] (methyl radical)", "enthalpy_of_homolysis_kcal_per_mol": 89.6}
{"bond": "C-N", "radicals_formed": "C=CC[N]C + CCC[C]=O", "enthalpy_of_homolysis_kcal_per_mol": 91.4}
{"bond": "C-C", "radicals_formed": "C=CCN(C)[C]=O + [CH2]CC", "enthalpy_of_homolysis_kcal_per_mol": 85.9}
{"bond": "C-C", "radicals_formed": "[CH2]C(=O)N(C)CC=C + [CH2]C (ethyl radical)", "enthalpy_of_homolysis_kcal_per_mol": 86.0}
{"bond": "C-C", "radicals_formed": "[CH2]CC(=O)N(C)CC=C + [CH3] (methyl radical)", "enthalpy_of_homolysis_kcal_per_mol": 89.8}
{"bond": "C-H", "radicals_formed": "[CH]=CCN(C)C(=O)CCC + [H] (hydrogen atom)", "enthalpy_of_homolysis_kcal_per_mol": 111.6}
{"bond": "C-H", "radicals_formed": "C=[C]CN(C)C(=O)CCC + [H] (hydrogen atom)", "enthalpy_of_homolysis_kcal_per_mol": 108.8}
{"bond": "C-H", "radicals_formed": "C=C[CH]N(C)C(=O)CCC + [H] (hydrogen atom)", "enthalpy_of_homolysis_kcal_per_mol": 83.9}
{"bond": "C-H", "radicals_formed": "[CH2]N(CC=C)C(=O)CCC + [H] (hydrogen atom)", "enthalpy_of_homolysis_kcal_per_mol": 92.8}
{"bond": "C-H", "radicals_formed": "C=CCN(C)C(=O)[CH]CC + [H] (hydrogen atom)", "enthalpy_of_homolysis_kcal_per_mol": 94.8}
{"bond": "C-H", "radicals_formed": "C=CCN(C)C(=O)C[CH]C + [H] (hydrogen atom)", "enthalpy_of_homolysis_kcal_per_mol": 99.2}
{"bond": "C-H", "radicals_formed": "[CH2]CCC(=O)N(C)CC=C + [H] (hydrogen atom)", "enthalpy_of_homolysis_kcal_per_mol": 101.7}

**C=CCN(C)C(=O)CCN**

{"bond": "C-C", "radicals_formed": "[CH]=C (vinyl radical) + [CH2]N(C)C(=O)CCN", "enthalpy_of_homolysis_kcal_per_mol": 92.8}
{"bond": "C-N", "radicals_formed": "[CH2]C=C (allyl radical) + C[N]C(=O)CCN", "enthalpy_of_homolysis_kcal_per_mol": 76.1}
{"bond": "C-N", "radicals_formed": "C=CC[N]C(=O)CCN + [CH3] (methyl radical)", "enthalpy_of_homolysis_kcal_per_mol": 90.1}
{"bond": "C-N", "radicals_formed": "C=CC[N]C + NCC[C]=O", "enthalpy_of_homolysis_kcal_per_mol": 92.5}
{"bond": "C-C", "radicals_formed": "C=CCN(C)[C]=O + [CH2]CN", "enthalpy_of_homolysis_kcal_per_mol": 88.0}
{"bond": "C-C", "radicals_formed": "[CH2]C(=O)N(C)CC=C + [CH2]N", "enthalpy_of_homolysis_kcal_per_mol": 81.1}
{"bond": "C-N", "radicals_formed": "[CH2]CC(=O)N(C)CC=C + [NH2] (amino radical)", "enthalpy_of_homolysis_kcal_per_mol": 87.6}
{"bond": "C-H", "radicals_formed": "[CH]=CCN(C)C(=O)CCN + [H] (hydrogen atom)", "enthalpy_of_homolysis_kcal_per_mol": 111.9}
{"bond": "C-H", "radicals_formed": "C=[C]CN(C)C(=O)CCN + [H] (hydrogen atom)", "enthalpy_of_homolysis_kcal_per_mol": 108.8}
{"bond": "C-H", "radicals_formed": "C=C[CH]N(C)C(=O)CCN + [H] (hydrogen atom)", "enthalpy_of_homolysis_kcal_per_mol": 84.2}
{"bond": "C-H", "radicals_formed": "[CH2]N(CC=C)C(=O)CCN + [H] (hydrogen atom)", "enthalpy_of_homolysis_kcal_per_mol": 92.8}
{"bond": "C-H", "radicals_formed": "C=CCN(C)C(=O)[CH]CN + [H] (hydrogen atom)", "enthalpy_of_homolysis_kcal_per_mol": 96.6}
{"bond": "C-H", "radicals_formed": "C=CCN(C)C(=O)C[CH]N + [H] (hydrogen atom)", "enthalpy_of_homolysis_kcal_per_mol": 92.3}
{"bond": "N-H", "radicals_formed": "C=CCN(C)C(=O)CC[NH] + [H] (hydrogen atom)", "enthalpy_of_homolysis_kcal_per_mol": 101.7}